Dissociation curves of methanethiol, CS and fluorobenzene, Fc1ccccc1, S···C, computed (isolated molecules, molecules kept rigid in the shapes that they have in contact, zero with the same shapes far apart, ±0.4 kJ/mol)

distance (Å): interaction energy (kJ/mol)
3.59: -7
3.79: -12
3.99: -13
4.19: -13
4.39: -11
4.69: -9
4.99: -7
5.49: -4
5.99: -3
6.99: -1
7.99: -1
9.99: 0